## Isomers (calculated, isolated molecules, 298.15 K)

### C6H9F4NO2 (±0.01 eV)

isomer                  relative enthalpy (eV)
CO/C(CCF)=N/COC(F)(F)F  0.000
CO/C(CCF)=N\COC(F)(F)F  0.125

### C9H12N2OS (±0.01 eV)

isomer                           relative enthalpy (eV)
c1nc2c(s1)[C@@H]1NCOC[C@H]1CC2   0.000
c1nc2c(s1)[C@@H]1NCOC[C@@H]1CC2  0.149

### C7H9NO (±0.008 eV)

isomer            relative enthalpy (eV)
C#C/C=C\CNC(C)=O  0.000
C#C/C=C/CNC(C)=O  0.027

### C10H14BNO3 (±0.03 eV)

isomer                          relative enthalpy (eV)
Cc1ccc(CC(=O)NCB(O)O)cc1        0.000
O=C(CCc1ccccc1)NCB(O)O          0.076
O=CN(CCc1ccccc1)CB(O)O          0.442
OB(O)O[C@@H](c1ccncc1)C1CCC1    0.462
OC[C@@H]1CCc2ccc(B(O)O)cc2N1    0.566
COc1cc(N)cc2c1C[C@@H](B(O)O)C2  0.923
C/N=C(\Cc1ccc(OC)cc1)B(O)O      1.652
CN(/C=C\Oc1ccccc1)CB(O)O        2.051

### C8H10O2 (±0.009 eV)

isomer              relative enthalpy (eV)
O=C/C=C/C=C/C=C/CO  0.000
O=C/C=C/C=C\C=C\CO  0.073
O=C/C=C/C=C/C=C\CO  0.102
O=C/C=C/C=C\C=C/CO  0.157

### C6H14NP (±0.008 eV)

isomer           relative enthalpy (eV)
CN(C)/C=C/P(C)C  0.000
CN(C)/C=C\P(C)C  0.185

### C13H16N6OS (±0.013 eV)

isomer                                  relative enthalpy (eV)
CN(C)c1ccnnc1/N=C/[C@@]1(C)CCc2nnoc2S1  0.000
CN(C)c1ccnnc1/N=C\[C@@]1(C)CCc2nnoc2S1  0.091

### C11H13BN4O4 (±0.013 eV)

isomer                                               relative enthalpy (eV)
NC(=O)[C@@H]1CN(C(=O)c2nnccc2B(O)O)[C@@H]2C[C@@H]21  0.000
NC(=O)[C@@H]1CN(C(=O)c2nnccc2B(O)O)[C@H]2C[C@@H]12   0.051